**Computed conformers (isolated molecules, atoms numbered as in the SMILES, hydrogens last, from a machine-learned potential, ±0.4 kJ/mol)**

C#C[C@H](C=O)/C=C/P(C)C:

conformer: shape | relative energy (kJ/mol)
1: C2-C3-C4-O5 138°; C2-C3-C6-C7 8°; C6-C7-P8-C9 130° | 0.00
2: C2-C3-C4-O5 129°; C2-C3-C6-C7 -133°; C6-C7-P8-C9 129° | 4.44

C#C[C@H](C=O)/C=C\P(C)C:

1: C2-C3-C4-O5 146°; C2-C3-C6-C7 -143°; C6-C7-P8-C9 157° | 0.00
2: C2-C3-C4-O5 -133°; C2-C3-C6-C7 -95°; C6-C7-P8-C9 101° | 1.90
3: C2-C3-C4-O5 -6°; C2-C3-C6-C7 -142°; C6-C7-P8-C9 137° | 3.19
4: C2-C3-C4-O5 -178°; C2-C3-C6-C7 81°; C6-C7-P8-C9 118° | 7.38